**Calculated bond dissociation enthalpies of COc1ccc(CC(=O)NCB(O)O)cc1 (isolated molecules, 298.15 K, ±0.6 kcal/mol)**

bond: radicals formed, bond dissociation enthalpy (kcal/mol)
- C-O: [CH3] (methyl radical) + [O]c1ccc(CC(=O)NCB(O)O)cc1, 65.6
- C-O: C[O] (methoxy radical) + O=C(Cc1cc[c]cc1)NCB(O)O, 102.3
- C-C: COc1cc[c]cc1 + [CH2]C(=O)NCB(O)O, 101.5
- C-C: [CH2]c1ccc(OC)cc1 + O=[C]NCB(O)O, 78.9
- C-N: COc1ccc(C[C]=O)cc1 + [NH]CB(O)O, 100.0
- C-N: COc1ccc(CC([NH])=O)cc1 + [CH2]B(O)O, 95.6
- C-B: [CH2]NC(=O)Cc1ccc(OC)cc1 + O[B]O, 99.9
- B-O: COc1ccc(CC(=O)NC[B]O)cc1 + [OH] (hydroxyl radical), 150.0
- C-H: [CH2]Oc1ccc(CC(=O)NCB(O)O)cc1 + [H] (hydrogen atom), 97.9
- C-H: COc1[c]cc(CC(=O)NCB(O)O)cc1 + [H] (hydrogen atom), 114.4
- C-H: COc1c[c]c(CC(=O)NCB(O)O)cc1 + [H] (hydrogen atom), 112.8
- C-H: COc1ccc([CH]C(=O)NCB(O)O)cc1 + [H] (hydrogen atom), 88.3
- N-H: COc1ccc(CC(=O)[N]CB(O)O)cc1 + [H] (hydrogen atom), 105.9
- C-H: COc1ccc(CC(=O)N[CH]B(O)O)cc1 + [H] (hydrogen atom), 87.2
- O-H: COc1ccc(CC(=O)NCB([O])O)cc1 + [H] (hydrogen atom), 120.2